A relaxed molecule, calculated positions (Å). Atoms in the order of the SMILES, hydrogens last

atom x y z
C1 -2.098 0.681 0.074
C2 -0.965 1.555 0.516
N3 -0.010 1.971 -0.518
C4 0.446 1.076 0.552
C5 0.825 -0.273 0.114
C6 0.976 -0.846 -1.105
C7 1.342 -2.211 -0.862
C8 1.384 -2.354 0.484
O9 1.070 -1.181 1.101
H10 -2.528 0.155 0.926
H11 -2.881 1.279 -0.391
H12 -1.750 -0.053 -0.648
H13 -1.210 2.295 1.269
H14 0.323 2.911 -0.341
H15 1.071 1.493 1.332
H16 0.841 -0.346 -2.047
H17 1.549 -2.975 -1.588
H18 1.614 -3.178 1.133

Bonds of each atom but hydrogen, with their lengths:
C1: C2 1.498, H10 1.090, H11 1.089, H12 1.087
C2: C1 1.498, N3 1.468, C4 1.491, H13 1.084
N3: C2 1.468, C4 1.468, H14 1.013
C4: C2 1.491, N3 1.468, C5 1.468, H15 1.083
C5: C4 1.468, C6 1.355, O9 1.363
C6: C5 1.355, C7 1.434, H16 1.075
C7: C6 1.434, C8 1.354, H17 1.074
C8: C7 1.354, O9 1.362, H18 1.074
O9: C5 1.363, C8 1.362

Aromatic bonds: C5:C6, C5:O9, C6:C7, C7:C8, C8:O9

SMILES: C[C@@H]1N[C@@H]1c1ccco1